# Computed bonds broken and formed (gas phase, 298.15 K, bond dissociation enthalpies in kJ/mol, ±2 kJ/mol)

CC(C)(C)c1ncc(F)c(Cl)n1 + BrBr -> Fc1cnc(Br)nc1Cl + CC(C)(C)Br; broken C-C in CC(C)(C)c1ncc(F)c(Cl)n1 421, Br-Br in BrBr 192; formed C-Br in Fc1cnc(Br)nc1Cl 326, C-Br in CC(C)(C)Br 297; ΔH 613 - 623 = -10 kJ/mol